Proton affinities (computed, isolated molecules, 298.15 K, ±0.6 kcal/mol)

**NCCNc1cccc(-c2ccccc2)c1**

{"ion_formed": "NCC[NH2+]c1cccc(-c2ccccc2)c1", "atom": "N", "proton_affinity_kcal_per_mol": 228.8}
{"ion_formed": "[NH3+]CCNc1cccc(-c2ccccc2)c1", "atom": "N", "proton_affinity_kcal_per_mol": 224.5}

**NCCNc1cccc(C(=O)O)c1**

{"ion_formed": "NCC[NH2+]c1cccc(C(=O)O)c1", "atom": "N", "proton_affinity_kcal_per_mol": 224.7}
{"ion_formed": "[NH3+]CCNc1cccc(C(=O)O)c1", "atom": "N", "proton_affinity_kcal_per_mol": 222.8}
{"ion_formed": "NCCNc1cccc(C(O)=[OH+])c1", "atom": "O", "proton_affinity_kcal_per_mol": 205.8}

**NCCNc1cccc(C2CC2)c1**

{"ion_formed": "NCC[NH2+]c1cccc(C2CC2)c1", "atom": "N", "proton_affinity_kcal_per_mol": 229.5}
{"ion_formed": "[NH3+]CCNc1cccc(C2CC2)c1", "atom": "N", "proton_affinity_kcal_per_mol": 226.4}

**NCCNc1cccc(CN)c1**

{"ion_formed": "NCC[NH2+]c1cccc(CN)c1", "atom": "N", "proton_affinity_kcal_per_mol": 231.2}
{"ion_formed": "NCCNc1cccc(C[NH3+])c1", "atom": "N", "proton_affinity_kcal_per_mol": 228.9}
{"ion_formed": "NCc1cccc(NCC[NH3+])c1", "atom": "N", "proton_affinity_kcal_per_mol": 228.2}

**NCCNc1cccc(CO)c1**

{"ion_formed": "NCC[NH2+]c1cccc(CO)c1", "atom": "N", "proton_affinity_kcal_per_mol": 230.0}
{"ion_formed": "[NH3+]CCNc1cccc(CO)c1", "atom": "N", "proton_affinity_kcal_per_mol": 227.4}

**NCCNc1cccc(F)c1**

{"ion_formed": "NCC[NH2+]c1cccc(F)c1", "atom": "N", "proton_affinity_kcal_per_mol": 223.1}
{"ion_formed": "[NH3+]CCNc1cccc(F)c1", "atom": "N", "proton_affinity_kcal_per_mol": 220.9}